**Calculated reaction enthalpies from bond strengths (isolated molecules, 298.15 K, bond dissociation enthalpies in kcal/mol, from a machine-learned potential, ±0.5 kcal/mol)**

CCc1nc(C=O)n[nH]1 + OO → CCc1nc(C(=O)O)n[nH]1 + O; broken C-H in CCc1nc(C=O)n[nH]1 91.9, O-O in OO 50.1; formed C-O in CCc1nc(C(=O)O)n[nH]1 109.5, H-O in O 118.6; ΔH 142.0 - 228.1 = -86.1 kcal/mol